**Bonds broken and formed (calculated, gas phase, 298.15 K, bond dissociation enthalpies in kJ/mol, machine-learned potential, ±3 kJ/mol)**

NC(=O)C1CC(C(F)(F)F)CCC1=O + chloromethane (CCl) → CC(=O)C1CC(C(F)(F)F)CCC1=O + NCl; broken C-N in NC(=O)C1CC(C(F)(F)F)CCC1=O 425.1, C-Cl in chloromethane (CCl) 349.7; formed C-C in CC(=O)C1CC(C(F)(F)F)CCC1=O 359.7, N-Cl in NCl 256.4; ΔH 774.8 - 616.1 = 158.7 kJ/mol